Bond strengths, computed (isolated molecules, 298.15 K, ±0.5 kcal/mol)

CS(=O)(=O)CC(=O)Nc1cccc(O)c1:

bond,radicals formed,bond dissociation enthalpy (kcal/mol)
C-H,CS(=O)(=O)CC(=O)Nc1[c]ccc(O)c1 + hydrogen atom ([H]),114.8
C-H,CS(=O)(=O)CC(=O)Nc1cc[c]c(O)c1 + hydrogen atom ([H]),114.7
C-N,CS(=O)(=O)CC([NH])=O + Oc1c[c]ccc1,113.9
C-H,CS(=O)(=O)CC(=O)Nc1[c]c(O)ccc1 + hydrogen atom ([H]),113.7
C-H,CS(=O)(=O)CC(=O)Nc1c[c]cc(O)c1 + hydrogen atom ([H]),113.1
C-O,CS(=O)(=O)CC(=O)Nc1c[c]ccc1 + hydroxyl radical ([OH]),112.2
C-H,[CH2]S(=O)(=O)CC(=O)Nc1cccc(O)c1 + hydrogen atom ([H]),105.1
N-H,CS(=O)(=O)CC(=O)[N]c1cccc(O)c1 + hydrogen atom ([H]),100.3
C-H,CS(=O)(=O)[CH]C(=O)Nc1cccc(O)c1 + hydrogen atom ([H]),100.2
C-C,[CH2]S(C)(=O)=O + O=[C]Nc1cccc(O)c1,91.3
O-H,CS(=O)(=O)CC(=O)Nc1cccc([O])c1 + hydrogen atom ([H]),89.2
C-N,CS(=O)(=O)C[C]=O + [NH]c1cccc(O)c1,89.1
C-S,methyl radical ([CH3]) + O=C(C[S](=O)=O)Nc1cccc(O)c1,74.7
C-S,C[S](=O)=O + [CH2]C(=O)Nc1cccc(O)c1,68.7

CC(=O)Oc1cnccc1C=O:

bond,radicals formed,bond dissociation enthalpy (kcal/mol)
C-H,CC(=O)Oc1cnc[c]c1C=O + hydrogen atom ([H]),113.5
C-H,CC(=O)Oc1[c]nccc1C=O + hydrogen atom ([H]),108.8
C-H,CC(=O)Oc1cn[c]cc1C=O + hydrogen atom ([H]),108.6
C-O,CC([O])=O + O=Cc1[c]cncc1,101.3
C-H,[CH2]C(=O)Oc1cnccc1C=O + hydrogen atom ([H]),99.2
C-C,CC(=O)Oc1[c]ccnc1 + formyl radical ([CH]=O),97.0
C-C,methyl radical ([CH3]) + O=[C]Oc1cnccc1C=O,95.5
C-H,CC(=O)Oc1cnccc1[C]=O + hydrogen atom ([H]),91.2
C-O,acetyl radical (C[C]=O) + [O]c1cnccc1C=O,76.8

C#CCNS(=O)(=O)CC=O:

bond,radicals formed,bond dissociation enthalpy (kcal/mol)
C-H,[C]#CCNS(=O)(=O)CC=O + hydrogen atom ([H]),133.6
C-C,[C]#C + [CH2]NS(=O)(=O)CC=O,118.2
N-H,C#CC[N]S(=O)(=O)CC=O + hydrogen atom ([H]),103.0
C-H,C#CCNS(=O)(=O)[CH]C=O + hydrogen atom ([H]),95.0
C-H,C#CCNS(=O)(=O)C[C]=O + hydrogen atom ([H]),89.2
C-H,C#C[CH]NS(=O)(=O)CC=O + hydrogen atom ([H]),84.8
C-C,C#CCNS([CH2])(=O)=O + formyl radical ([CH]=O),82.9
C-N,C#C[CH2] + [NH]S(=O)(=O)CC=O,76.7
N-S,C#CC[NH] + O=CC[S](=O)=O,76.4
C-S,C#CCN[S](=O)=O + [CH2]C=O,64.9

COCNC(=O)c1cccc(Cl)c1:

bond,radicals formed,bond dissociation enthalpy (kcal/mol)
C-H,COCNC(=O)c1cc[c]c(Cl)c1 + hydrogen atom ([H]),114.7
C-H,COCNC(=O)c1c[c]cc(Cl)c1 + hydrogen atom ([H]),113.1
C-H,COCNC(=O)c1[c]c(Cl)ccc1 + hydrogen atom ([H]),112.4
C-H,COCNC(=O)c1[c]ccc(Cl)c1 + hydrogen atom ([H]),111.5
N-H,COC[N]C(=O)c1cccc(Cl)c1 + hydrogen atom ([H]),107.4
C-C,COCN[C]=O + Clc1c[c]ccc1,100.5
C-N,COC[NH] + O=[C]c1cccc(Cl)c1,97.0
C-H,[CH2]OCNC(=O)c1cccc(Cl)c1 + hydrogen atom ([H]),97.0
C-Cl,COCNC(=O)c1c[c]ccc1 + chlorine atom ([Cl]),96.6
C-N,[CH2]OC + [NH]C(=O)c1cccc(Cl)c1,94.8
C-H,CO[CH]NC(=O)c1cccc(Cl)c1 + hydrogen atom ([H]),94.1
C-O,methyl radical ([CH3]) + [O]CNC(=O)c1cccc(Cl)c1,84.6
C-O,methoxy radical (C[O]) + [CH2]NC(=O)c1cccc(Cl)c1,82.2

NC(=O)c1ccc2ccc(S)cc2n1:

bond,radicals formed,bond dissociation enthalpy (kcal/mol)
N-H,[NH]C(=O)c1ccc2ccc(S)cc2n1 + hydrogen atom ([H]),116.1
C-H,NC(=O)c1[c]cc2ccc(S)cc2n1 + hydrogen atom ([H]),115.9
C-H,NC(=O)c1ccc2ccc(S)[c]c2n1 + hydrogen atom ([H]),114.9
C-H,NC(=O)c1ccc2c[c]c(S)cc2n1 + hydrogen atom ([H]),113.4
C-H,NC(=O)c1ccc2[c]cc(S)cc2n1 + hydrogen atom ([H]),113.2
C-H,NC(=O)c1c[c]c2ccc(S)cc2n1 + hydrogen atom ([H]),112.7
C-N,amino radical ([NH2]) + O=[C]c1ccc2ccc(S)cc2n1,104.8
C-C,N[C]=O + Sc1ccc2cc[c]nc2c1,98.9
C-S,NC(=O)c1ccc2cc[c]cc2n1 + sulfanyl radical ([SH]),88.1
S-H,NC(=O)c1ccc2ccc([S])cc2n1 + hydrogen atom ([H]),81.2

O=P(O)(O)OP(=O)(O)OCCF:

bond,radicals formed,bond dissociation enthalpy (kcal/mol)
O-P,O=[P](O)OP(=O)(O)OCCF + hydroxyl radical ([OH]),127.5
O-P,O=[P](OCCF)OP(=O)(O)O + hydroxyl radical ([OH]),126.2
O-P,[O]P(=O)(O)O + O=[P](O)OCCF,122.6
O-P,O=[P](O)O + [O]P(=O)(O)OCCF,122.5
O-H,[O]P(=O)(OCCF)OP(=O)(O)O + hydrogen atom ([H]),119.0
O-H,[O]P(=O)(O)OP(=O)(O)OCCF + hydrogen atom ([H]),117.4
O-P,O=[P](O)OP(=O)(O)O + [O]CCF,116.4
C-F,[CH2]COP(=O)(O)OP(=O)(O)O + fluorine atom ([F]),112.8
C-H,O=P(O)(O)OP(=O)(O)O[CH]CF + hydrogen atom ([H]),100.9
C-H,O=P(O)(O)OP(=O)(O)OC[CH]F + hydrogen atom ([H]),98.8
C-O,[O]P(=O)(O)OP(=O)(O)O + [CH2]CF,96.4
C-C,[CH2]OP(=O)(O)OP(=O)(O)O + [CH2]F,94.0

O=C1CC(C(F)(F)F)CCN1O:

bond,radicals formed,bond dissociation enthalpy (kcal/mol)
C-F,O=C1CC([C](F)F)CCN1O + fluorine atom ([F]),127.6
C-H,O=C1CC(C(F)(F)F)[CH]CN1O + hydrogen atom ([H]),101.0
C-H,O=C1C[C](C(F)(F)F)CCN1O + hydrogen atom ([H]),99.9
C-C,O=C1C[CH]CCN1O + F[C](F)F,99.1
C-H,O=C1[CH]C(C(F)(F)F)CCN1O + hydrogen atom ([H]),95.4
C-H,O=C1CC(C(F)(F)F)C[CH]N1O + hydrogen atom ([H]),91.7
O-H,[O]N1CCC(C(F)(F)F)CC1=O + hydrogen atom ([H]),84.2
N-O,O=C1CC(C(F)(F)F)CC[N]1 + hydroxyl radical ([OH]),72.1

CC(C)(C)Br:

bond,radicals formed,bond dissociation enthalpy (kcal/mol)
C-H,[CH2]C(C)(C)Br + hydrogen atom ([H]),99.8
C-C,methyl radical ([CH3]) + C[C](C)Br,88.6
C-Br,tert-butyl radical (C[C](C)C) + bromine atom ([Br]),71.1